Torsional profiles (calculated, gas phase, the rest relaxed at each angle, atoms numbered as in the SMILES, hydrogens last, ±0.4 kJ/mol):

C=C(C)/C=C/c1ccccc1:

C1-C2-C4-C5 angle (degrees)  energy (kJ/mol)
-150                         8
-120                         23
-90                          26
-60                          17
-30                          13
0                            16
30                           13
60                           17
90                           26
120                          23
150                          8
180                          0

COc1ccc(-c2ccccn2)cc1:

C1-O2-C3-C4 angle (degrees)  energy (kJ/mol)
-150                         5
-120                         12
-90                          14
-60                          12
-30                          5
0                            0
30                           5
60                           12
90                           14
120                          12
150                          5
180                          0

O=C1C[C@@H](C2CC2)CO1:

C3-C4-C5-C6 angle (degrees)  energy (kJ/mol)
-150                         0
-120                         11
-90                          17
-60                          5
-30                          6
0                            14
30                           15
60                           9
90                           3
120                          14
150                          15
180                          3

FC[C@@H](Br)c1ccc(Cl)cc1:

C2-C3-C5-C6 angle (degrees)  energy (kJ/mol)
-150                         14
-120                         8
-90                          2
-60                          0
-30                          4
0                            8
30                           14
60                           8
90                           2
120                          0
150                          3
180                          8

CO[SiH2]C#N:

C1-O2-Si3-C4 angle (degrees)  energy (kJ/mol)
-150                          8
-120                          8
-90                           3
-60                           0
-30                           3
0                             6
30                            3
60                            0
90                            3
120                           8
150                           8
180                           7